Conformers, computed (gas phase, atoms numbered as in the SMILES, hydrogens last, from a machine-learned potential, ±0.4 kJ/mol)

COC(=O)[C@@H]1C[C@]1(C)N:

conformer: shape | relative energy (kJ/mol)
1: C1-O2-C3-O4 -1°; O2-C3-C5-C6 -158°; C6-C7-N9-H19 -156°; hydrogen bond N9-H···O4 2.22 Å | 0.00
2: C1-O2-C3-O4 0°; O2-C3-C5-C6 -154°; C6-C7-N9-H19 83°; hydrogen bond N9-H···O4 2.13 Å | 3.90
3: C1-O2-C3-O4 -2°; O2-C3-C5-C6 24°; C6-C7-N9-H19 87° | 14.04

C=C[C@@H]1CC(=O)N(N(C)C)C1:

1: C1-C2-C3-C4 -123°; C5-N7-N8-C9 70° | 0.00
2: C1-C2-C3-C4 -8°; C5-N7-N8-C9 -56° | 2.92
3: C1-C2-C3-C4 11°; C5-N7-N8-C9 59° | 3.37
4: C1-C2-C3-C4 126°; C5-N7-N8-C9 70° | 3.87
5: C1-C2-C3-C4 -126°; C5-N7-N8-C9 -93° | 11.52

C=C/C=C(/C(=O)c1ccc(N)cc1)C(C)C:

1: C1-C2-C3-C4 179°; C3-C4-C5-O6 137°; C4-C5-C7-C8 160°; C9-C10-N11-H23 159°; C3-C4-C14-C15 144° | 0.00
2: C1-C2-C3-C4 -179°; C3-C4-C5-O6 -138°; C4-C5-C7-C8 25°; C9-C10-N11-H23 -159°; C3-C4-C14-C15 92° | 0.28
3: C1-C2-C3-C4 -179°; C3-C4-C5-O6 -142°; C4-C5-C7-C8 28°; C9-C10-N11-H23 -159°; C3-C4-C14-C15 64° | 6.17

C=C/C=C/C(=O)c1ccc(C(F)(F)F)cc1:

1: C1-C2-C3-C4 -179°; C3-C4-C5-O6 8°; C4-C5-C7-C8 19°; C9-C10-C11-F12 93° | 0.00
2: C1-C2-C3-C4 179°; C3-C4-C5-O6 155°; C4-C5-C7-C8 146°; C9-C10-C11-F12 88° | 3.14
3: C1-C2-C3-C4 -29°; C3-C4-C5-O6 7°; C4-C5-C7-C8 18°; C9-C10-C11-F12 -132° | 12.90
4: C1-C2-C3-C4 30°; C3-C4-C5-O6 9°; C4-C5-C7-C8 18°; C9-C10-C11-F12 -173° | 12.91
5: C1-C2-C3-C4 -29°; C3-C4-C5-O6 -154°; C4-C5-C7-C8 38°; C9-C10-C11-F12 -31° | 16.17

C=C/C=C\C(=O)c1ccc(C(F)(F)F)cc1:

1: C1-C2-C3-C4 -180°; C3-C4-C5-O6 19°; C4-C5-C7-C8 -161°; C9-C10-C11-F12 155° | 0.00
2: C1-C2-C3-C4 180°; C3-C4-C5-O6 133°; C4-C5-C7-C8 -22°; C9-C10-C11-F12 96° | 6.41
3: C1-C2-C3-C4 179°; C3-C4-C5-O6 133°; C4-C5-C7-C8 160°; C9-C10-C11-F12 89° | 6.50
4: C1-C2-C3-C4 -39°; C3-C4-C5-O6 126°; C4-C5-C7-C8 166°; C9-C10-C11-F12 -48° | 18.02
5: C1-C2-C3-C4 39°; C3-C4-C5-O6 -127°; C4-C5-C7-C8 -164°; C9-C10-C11-F12 152° | 18.05

C=C(C)[C@@H]1C[C@@H]1C(F)F:

1: C1-C2-C4-C5 -22°; C5-C6-C7-F8 -158° | 0.00
2: C1-C2-C4-C5 116°; C5-C6-C7-F8 -163° | 7.44
3: C1-C2-C4-C5 154°; C5-C6-C7-F8 -18° | 13.66
4: C1-C2-C4-C5 139°; C5-C6-C7-F8 -150° | 17.72